**Bonds broken and formed (calculated, isolated molecules, 298.15 K, bond dissociation enthalpies in kJ/mol, from a machine-learned potential, ±2 kJ/mol)**

NC(=O)CC(=O)OC(=O)CC(F)(F)F + C (methane) -> CC(N)=O (acetamide) + CC(=O)OC(=O)CC(F)(F)F
Broken: C-C in NC(=O)CC(=O)OC(=O)CC(F)(F)F 351.5, C-H in C (methane) 438.0
Formed: C-C in CC(N)=O (acetamide) 366.9, C-H in CC(=O)OC(=O)CC(F)(F)F 416.0
ΔH = 789.5 - 782.9 = 6.6 kJ/mol

NCC(=O)OC(=O)COc1ccccc1 + C (methane) -> CC(=O)OC(=O)COc1ccccc1 + CN (methylamine)
Broken: C-C in NCC(=O)OC(=O)COc1ccccc1 360.2, C-H in C (methane) 438.0
Formed: C-C in CC(=O)OC(=O)COc1ccccc1 391.7, C-H in CN (methylamine) 387.8
ΔH = 798.2 - 779.5 = 18.7 kJ/mol

O=C(CC1CC1)OC(=O)C[N+](=O)[O-] + S (hydrogen sulfide) -> O=C(S)CC1CC1 + O=C(O)C[N+](=O)[O-]
Broken: C-O in O=C(CC1CC1)OC(=O)C[N+](=O)[O-] 390.4, S-H in S (hydrogen sulfide) 380.5
Formed: C-S in O=C(S)CC1CC1 310.8, O-H in O=C(O)C[N+](=O)[O-] 470.7
ΔH = 770.9 - 781.5 = -10.6 kJ/mol

O=C(CCCO)OC(=O)CC1CO1 + [H][H] (hydrogen) -> CCCC(=O)OC(=O)CC1CO1 + O (water)
Broken: C-O in O=C(CCCO)OC(=O)CC1CO1 406.1, H-H in [H][H] (hydrogen) 435.4
Formed: C-H in CCCC(=O)OC(=O)CC1CO1 424.8, O-H in O (water) 496.4
ΔH = 841.5 - 921.2 = -79.7 kJ/mol

O=C(CCCO)OC(=O)Cc1cccs1 + Br (hydrogen bromide) -> O=C(Br)CCCO + O=C(O)Cc1cccs1 (2-carboxymethylthiophene)
Broken: C-O in O=C(CCCO)OC(=O)Cc1cccs1 386.4, Br-H in Br (hydrogen bromide) 364.7
Formed: C-Br in O=C(Br)CCCO 292.8, O-H in O=C(O)Cc1cccs1 (2-carboxymethylthiophene) 456.7
ΔH = 751.1 - 749.5 = 1.6 kJ/mol

O=C(CCCl)OC(=O)CC1CC1 + Cl (hydrogen chloride) -> O=C(Cl)CCCl + O=C(O)CC1CC1 (carboxymethylcyclopropane)
Broken: C-O in O=C(CCCl)OC(=O)CC1CC1 376.7, Cl-H in Cl (hydrogen chloride) 431.1
Formed: C-Cl in O=C(Cl)CCCl 351.9, O-H in O=C(O)CC1CC1 (carboxymethylcyclopropane) 457.7
ΔH = 807.8 - 809.6 = -1.8 kJ/mol

O=C(CCF)OC(=O)CCCl + Cl (hydrogen chloride) -> O=C(CCl)OC(=O)CCF + CCl (chloromethane)
Broken: C-C in O=C(CCF)OC(=O)CCCl 347.8, Cl-H in Cl (hydrogen chloride) 431.1
Formed: C-Cl in O=C(CCl)OC(=O)CCF 316.4, C-H in CCl (chloromethane) 414.8
ΔH = 778.9 - 731.2 = 47.7 kJ/mol